Isomers of C10H10BNO3 (calculated, isolated molecules, 298.15 K, ±3 kJ/mol):

isomer: enthalpy above the lowest of these (kJ/mol)
- Nc1ccc(-c2ccc(B(O)O)o2)cc1: 0.0
- COc1cccc2cc(B(O)O)cnc12: 29.5
- C=C/C=C(\B(O)O)C(=O)c1ccncc1: 92.1
- ONc1ccc2ccc(B(O)O)cc2c1: 113.4
- OB(O)c1ccc(Oc2ccccc2)[nH]1: 28.4